Isomers, computed (isolated molecules, 298.15 K, from a machine-learned potential, ±0.3 kcal/mol)

C8H12O2

isomer: relative enthalpy (kcal/mol)
- C=CC[C@H](O)/C=C/C(C)=O: 0.0
- C=C[C@H](O)/C=C/C(=O)CC: 1.9
- C=CCC(=O)C[C@H](O)C=C: 3.6
- O=C(/C=C\CO)C1CCC1: 9.4
- C#CC[C@H](O)CC(=O)CC: 10.0
- O=C/C=C/[C@H](O)C1CCC1: 10.5
- C#CCCC(=O)C[C@H](C)O: 10.7
- C#CCC(=O)C[C@H](O)CC: 12.9

C5H8FN5O2S

- NCc1cnn(/C(F)=C\S(N)(=O)=O)n1: 0.0
- NCc1cnn(/C(F)=C/S(N)(=O)=O)n1: 1.7